Reaction enthalpies from bond strengths, calculated (isolated molecules, 298.15 K, bond dissociation enthalpies in kJ/mol, from a machine-learned potential, ±2 kJ/mol)

CCOC1CCC1CN + O → CO + COC1CCC1CN
Broken: C-C in CCOC1CCC1CN 368, O-H in O 496
Formed: C-O in CO 384, C-H in COC1CCC1CN 405
ΔH = 864 - 789 = 75 kJ/mol

NC(CC=O)C[N+](=O)[O-] + [H][H] → O=[NH+][O-] + CC(N)CC=O
Broken: N-C in NC(CC=O)C[N+](=O)[O-] 258, H-H in [H][H] 435
Formed: N-H in O=[NH+][O-] 294, C-H in CC(N)CC=O 428
ΔH = 693 - 722 = -29 kJ/mol

CC1CCCCN1 + OO → O + CC1CC(O)CCN1
Broken: H-C in CC1CCCCN1 416, O-O in OO 210
Formed: H-O in O 496, C-O in CC1CC(O)CCN1 402
ΔH = 626 - 898 = -272 kJ/mol